Reaction energies (calculated, gas phase, 298.15 K, ±0.9 kcal/mol)

reaction: type | reaction enthalpy (kcal/mol)
O=C(Cc1nccnc1[N+](=O)[O-])c1cccnn1 + O = O=C(Cc1cnccn1)c1cccnn1 + O[N+](=O)[O-]: reverse of the nitration of the aromatic ring with nitric acid | 26.6
OC(O)(Cc1cnccn1)c1cccnn1 = O=C(Cc1cnccn1)c1cccnn1 + O: reverse of the hydration of the carbonyl group | 7.8
COC(O)(Cc1cnccn1)c1cccnn1 = O=C(Cc1cnccn1)c1cccnn1 + CO: reverse of the addition of methanol to the carbonyl group | 11.7
O=C(Cc1nncnc1Cl)Oc1ccccc1 + Cl = O=C(Cc1cncnn1)Oc1ccccc1 + ClCl: reverse of the chlorination of the aromatic ring | 30.7
O=C(Cc1cncnn1)Oc1ccccc1Cl + Cl = O=C(Cc1cncnn1)Oc1ccccc1 + ClCl: reverse of the chlorination of the aromatic ring | 28.6
CCc1cncnn1 + O=COc1ccccc1 = O=C(Cc1cncnn1)Oc1ccccc1 + C: reverse of the exchange of groups with methane | -8.4
O=C(Cc1cncnn1)Oc1ccccc1[N+](=O)[O-] + O = O=C(Cc1cncnn1)Oc1ccccc1 + O[N+](=O)[O-]: reverse of the nitration of the aromatic ring with nitric acid | 27.1